# Geometry (calculated, isolated molecules, Å, at the energy minimum)

20
C6H12N2
H 1.635 -1.254 0.272
H -2.014 0.261 1.514
H -0.676 -1.512 0.600
H -2.049 -1.957 -0.389
H 2.784 0.714 -0.684
H -3.292 -0.194 0.626
N -2.452 -0.538 1.073
H -0.009 1.717 -1.305
H 0.488 1.442 1.237
C -1.545 -1.113 0.084
C -1.092 -0.145 -0.978
H 1.779 -0.553 1.957
C 1.691 -0.376 0.896
H 2.962 1.454 0.976
C 0.891 0.814 0.453
C 0.061 0.767 -0.786
N 0.192 -0.425 -1.640
H 0.149 -0.157 -2.616
C 2.390 0.819 0.317
H -1.891 0.236 -1.608

Structure: NC[C@@H]1N[C@@H]1C1CC1